Computed proton affinities (isolated molecules, 298.15 K, from a machine-learned potential, ±1.9 kJ/mol)

**3-oxiranylpyridine, c1cncc(C2CO2)c1**

| ion formed | atom | proton affinity (kJ/mol) |
| --- | --- | --- |
| c1c[nH+]cc(C2CO2)c1 | N | 935 |

**C#Cc1ccc(S)[nH]1**

| ion formed | atom | proton affinity (kJ/mol) |
| --- | --- | --- |
| C#Cc1ccc([SH2+])[nH]1 | S | 769 |

**C=Cc1ccc(O)[nH]1**

| ion formed | atom | proton affinity (kJ/mol) |
| --- | --- | --- |
| C=Cc1ccc([OH2+])[nH]1 | O | 721 |